**Calculated bonds broken and formed (gas phase, 298.15 K, bond dissociation enthalpies in kJ/mol, ±2 kJ/mol)**

NN=Cc1cccs1 + hydrogen bromide (Br) → NBr + N=Cc1cccs1: ΔH 29 kJ/mol
  broken: N-N in NN=Cc1cccs1 269, Br-H in hydrogen bromide (Br) 365
  formed: N-Br in NBr 218, N-H in N=Cc1cccs1 387